**Conformers (computed, isolated molecules, atoms numbered as in the SMILES, hydrogens last, from a machine-learned potential, ±0.1 kcal/mol)**

**CS(=O)(=O)CC(=O)O/N=C\CCl**

conformer: shape | energy above the lowest (kcal/mol)
1: C1-S2-C5-C6 -69°; S2-C5-C6-O7 82°; C5-C6-O8-N9 178°; C6-O8-N9-C10 -139°; N9-C10-C11-Cl12 168° | 0.00
2: C1-S2-C5-C6 70°; S2-C5-C6-O7 -83°; C5-C6-O8-N9 -179°; C6-O8-N9-C10 141°; N9-C10-C11-Cl12 95° | 0.71
3: C1-S2-C5-C6 70°; S2-C5-C6-O7 -81°; C5-C6-O8-N9 -178°; C6-O8-N9-C10 129°; N9-C10-C11-Cl12 130° | 0.76
4: C1-S2-C5-C6 -70°; S2-C5-C6-O7 86°; C5-C6-O8-N9 -6°; C6-O8-N9-C10 164°; N9-C10-C11-Cl12 177° | 0.94

**CC#C[C@@](O)(C#N)CCC**

1: C3-C4-O5-H14 49°; C3-C4-C8-C9 -61°; C4-C8-C9-C10 179° | 0.00
2: C3-C4-O5-H14 48°; C3-C4-C8-C9 -62°; C4-C8-C9-C10 179° | 0.03
3: C3-C4-O5-H14 47°; C3-C4-C8-C9 180°; C4-C8-C9-C10 179° | 0.23
4: C3-C4-O5-H14 43°; C3-C4-C8-C9 -75°; C4-C8-C9-C10 65° | 1.63
5: C3-C4-O5-H14 49°; C3-C4-C8-C9 50°; C4-C8-C9-C10 68° | 1.91

**C(=C/c1onc2c1CCO2)/c1nnn[nH]1**

1: C1-C2-C3-O4 2°; C2-C1-C11-N12 179° | 0.00
2: C1-C2-C3-O4 153°; C2-C1-C11-N12 138° | 3.41
3: C1-C2-C3-O4 170°; C2-C1-C11-N12 -28° | 3.70
4: C1-C2-C3-O4 162°; C2-C1-C11-N12 -15° | 3.94
5: C1-C2-C3-O4 160°; C2-C1-C11-N12 -9° | 3.95

**C=C[C@@H](O/C=C/c1ccccc1)S(C)(=O)=O**

1: C1-C2-C3-O4 1°; C2-C3-O4-C5 -159°; C3-O4-C5-C6 179°; C5-C6-C7-C8 -22°; C2-C3-S13-C14 -67° | 0.00
2: C1-C2-C3-O4 2°; C2-C3-O4-C5 -142°; C3-O4-C5-C6 -19°; C5-C6-C7-C8 -28°; C2-C3-S13-C14 -68° | 0.96
3: C1-C2-C3-O4 160°; C2-C3-O4-C5 -158°; C3-O4-C5-C6 177°; C5-C6-C7-C8 158°; C2-C3-S13-C14 -58° | 1.60
4: C1-C2-C3-O4 13°; C2-C3-O4-C5 61°; C3-O4-C5-C6 175°; C5-C6-C7-C8 -162°; C2-C3-S13-C14 -177° | 1.90

**C=C[C@@H](O/C=C\c1ccccc1)S(C)(=O)=O**

1: C1-C2-C3-O4 4°; C2-C3-O4-C5 -157°; C3-O4-C5-C6 -169°; C5-C6-C7-C8 176°; C2-C3-S13-C14 -69° | 0.00
2: C1-C2-C3-O4 164°; C2-C3-O4-C5 -159°; C3-O4-C5-C6 -165°; C5-C6-C7-C8 -12°; C2-C3-S13-C14 -60° | 1.90
3: C1-C2-C3-O4 133°; C2-C3-O4-C5 -76°; C3-O4-C5-C6 -168°; C5-C6-C7-C8 164°; C2-C3-S13-C14 -175° | 2.31
4: C1-C2-C3-O4 134°; C2-C3-O4-C5 -76°; C3-O4-C5-C6 -172°; C5-C6-C7-C8 166°; C2-C3-S13-C14 -175° | 2.31

**C=CCNC(=O)[C@@H](CNC(C)=O)OC(C)=O**

1: C1-C2-C3-N4 120°; C2-C3-N4-C5 86°; C3-N4-C5-O6 5°; N4-C5-C7-C8 71°; C5-C7-C8-N9 -139°; hydrogen bond N4-H···O12 2.07 Å | 0.00
2: C1-C2-C3-N4 -122°; C2-C3-N4-C5 -94°; C3-N4-C5-O6 -6°; N4-C5-C7-C8 67°; C5-C7-C8-N9 -139°; hydrogen bond N4-H···O12 2.11 Å | 0.00
3: C1-C2-C3-N4 121°; C2-C3-N4-C5 102°; C3-N4-C5-O6 4°; N4-C5-C7-C8 71°; C5-C7-C8-N9 -139°; hydrogen bond N4-H···O12 2.09 Å | 0.05
4: C1-C2-C3-N4 119°; C2-C3-N4-C5 144°; C3-N4-C5-O6 -4°; N4-C5-C7-C8 89°; C5-C7-C8-N9 -173° | 0.87
5: C1-C2-C3-N4 113°; C2-C3-N4-C5 -85°; C3-N4-C5-O6 -5°; N4-C5-C7-C8 -122°; C5-C7-C8-N9 -65°; hydrogen bond N9-H···O6 2.10 Å | 0.98